Proton affinities of CSc1ncsn1 (calculated, isolated molecules, 298.15 K, machine-learned potential, ±0.019 eV):

ion formed	atom	proton affinity (eV)
CSc1nsc[nH+]1	N	9.099
CSc1ncs[nH+]1	N	8.973
C[SH+]c1ncsn1	S	8.207